# Computed isomers (gas phase, 298.15 K, from a machine-learned potential, ±1 kJ/mol)

## C6H10O2

| isomer | enthalpy above the lowest of these (kJ/mol) |
| --- | --- |
| CC(=O)/C=C\[C@@H](C)O | 1 |
| CC(=O)/C=C/[C@@H](C)O | 0 |

## C12H9N5

| isomer | enthalpy above the lowest of these (kJ/mol) |
| --- | --- |
| C(=N/c1ccc2ccccc2c1)/c1nn[nH]n1 | 13 |
| C(=N\c1ccc2ccccc2c1)/c1nn[nH]n1 | 0 |

## C9H11NO2

| isomer | enthalpy above the lowest of these (kJ/mol) |
| --- | --- |
| CC#C[C@@H]1CC[C@H](C(N)=O)C1=O | 1 |
| CC#C[C@@H]1CC[C@@H](C(N)=O)C1=O | 0 |

## C14H19NO

| isomer | enthalpy above the lowest of these (kJ/mol) |
| --- | --- |
| C=C[C@@H](CCO)N/C=C\c1ccc(C)cc1 | 0 |
| C=C[C@@H](CCO)N/C=C/c1ccc(C)cc1 | 0 |

## C13H14N2O2

| isomer | enthalpy above the lowest of these (kJ/mol) |
| --- | --- |
| C=Cc1ccc([N+](=O)[O-])cc1/C=C\N1CCC1 | 3 |
| C=Cc1ccc([N+](=O)[O-])cc1/C=C/N1CCC1 | 0 |

## C10H15NO2

| isomer | enthalpy above the lowest of these (kJ/mol) |
| --- | --- |
| COC(=O)[C@H]1CC[C@@H](CC#N)CC1 | 6 |
| COC(=O)[C@H]1CC[C@H](CC#N)CC1 | 0 |

## C11H14O

| isomer | enthalpy above the lowest of these (kJ/mol) |
| --- | --- |
| C=C(C)\C=C/C=C/C=C/[C@@H]1CO1 | 11 |
| C=C(C)/C=C/C=C\C=C/[C@@H]1CO1 | 7 |
| C=C(C)/C=C/C=C/C=C\[C@@H]1CO1 | 0 |
| C=C(C)/C=C/C=C\C=C\[C@@H]1CO1 | 0 |

## C15H12FNO

| isomer | enthalpy above the lowest of these (kJ/mol) |
| --- | --- |
| C=Cc1cc(O)cc(/C=N\c2cccc(F)c2)c1 | 20 |
| C=Cc1cc(O)cc(/C=N/c2cccc(F)c2)c1 | 0 |